## Effects of one substituent (calculated, gas phase, 298.15 K, ±2 kJ/mol)

### Bond dissociation enthalpy

substituent: molecule, product, bond dissociation enthalpy (kJ/mol)
- isopropyl: CC(C)CCC(C)C=O, CC([CH]CC(C)C)C=O + [H], 410
- nitro: CC(C=O)CC[N+](=O)[O-], CC([CH]C[N+](=O)[O-])C=O + [H], 421
- acetoxy: CC(=O)OCCC(C)C=O, CC(=O)OC[CH]C(C)C=O + [H], 417
- mercapto: CC(C=O)CCS, CC([CH]CS)C=O + [H], 413
- phenyl: CC(C=O)CCc1ccccc1, CC([CH]Cc1ccccc1)C=O + [H], 412
- amino: CC(C=O)CCN, CC([CH]CN)C=O + [H], 414
- H: CCC(C)C=O, C[CH]C(C)C=O + [H], 412
- bromo: CC(C=O)CCBr, CC([CH]CBr)C=O + [H], 408

### Deprotonation enthalpy

substituent: molecule, product, deprotonation enthalpy (kJ/mol)
- isopropyl: CCCC(=O)C(C)C, CC[CH-]C(=O)C(C)C, 1526
- benzyl: CCCC(=O)Cc1ccccc1, CC[CH-]C(=O)Cc1ccccc1, 1513
- aminomethyl: CCCC(=O)CN, CC[CH-]C(=O)CN, 1523
- mercapto: CCCC(=O)S, CC[CH-]C(=O)S, 1503
- dihydroxyboryl: CCCC(=O)B(O)O, CC[CH-]C(=O)B(O)O, 1474
- phenyl: CCCC(=O)c1ccccc1, CC[CH-]C(=O)c1ccccc1, 1508
- 2-oxopropyl: CCCC(=O)CC(C)=O, CC[CH-]C(=O)CC(C)=O, 1492
- carboxy: CCCC(=O)C(=O)O, CC[CH-]C(=O)C(=O)O, 1422